Computed conformers (isolated molecules, atoms numbered as in the SMILES, hydrogens last, ±0.4 kJ/mol)

CS(=O)(=O)[C@H](Cl)CBr

| conformer | shape | ΔE (kJ/mol) |
| --- | --- | --- |
| 1 | C1-S2-C5-Cl6 -54°; S2-C5-C7-Br8 -170° | 0.00 |
| 2 | C1-S2-C5-Cl6 55°; S2-C5-C7-Br8 -168° | 3.79 |
| 3 | C1-S2-C5-Cl6 50°; S2-C5-C7-Br8 74° | 4.53 |
| 4 | C1-S2-C5-Cl6 -46°; S2-C5-C7-Br8 -74° | 9.68 |
| 5 | C1-S2-C5-Cl6 -165°; S2-C5-C7-Br8 -171° | 13.58 |

CS(=O)(=O)[C@H](Cl)CC1CCC1

| conformer | shape | ΔE (kJ/mol) |
| --- | --- | --- |
| 1 | C1-S2-C5-Cl6 -54°; S2-C5-C7-C8 -170°; C5-C7-C8-C9 170° | 0.00 |
| 2 | C1-S2-C5-Cl6 61°; S2-C5-C7-C8 -167°; C5-C7-C8-C9 65° | 2.76 |
| 3 | C1-S2-C5-Cl6 -53°; S2-C5-C7-C8 -169°; C5-C7-C8-C9 178° | 3.43 |
| 4 | C1-S2-C5-Cl6 -47°; S2-C5-C7-C8 -68°; C5-C7-C8-C9 -164° | 3.82 |
| 5 | C1-S2-C5-Cl6 61°; S2-C5-C7-C8 -166°; C5-C7-C8-C9 171° | 6.28 |

CS(=O)(=O)[C@H](Cl)CC=O

| conformer | shape | ΔE (kJ/mol) |
| --- | --- | --- |
| 1 | C1-S2-C5-Cl6 -56°; S2-C5-C7-C8 -163°; C5-C7-C8-O9 12° | 0.00 |
| 2 | C1-S2-C5-Cl6 -65°; S2-C5-C7-C8 -87°; C5-C7-C8-O9 -30° | 5.98 |
| 3 | C1-S2-C5-Cl6 57°; S2-C5-C7-C8 -159°; C5-C7-C8-O9 10° | 6.37 |
| 4 | C1-S2-C5-Cl6 -55°; S2-C5-C7-C8 -172°; C5-C7-C8-O9 -139° | 8.24 |
| 5 | C1-S2-C5-Cl6 59°; S2-C5-C7-C8 -169°; C5-C7-C8-O9 -138° | 10.41 |

CS(=O)(=O)[C@H](Cl)CN

| conformer | shape | ΔE (kJ/mol) |
| --- | --- | --- |
| 1 | C1-S2-C5-Cl6 -53°; S2-C5-C7-N8 72°; C5-C7-N8-H15 62° | 0.00 |
| 2 | C1-S2-C5-Cl6 -56°; S2-C5-C7-N8 -171°; C5-C7-N8-H15 170° | 2.59 |
| 3 | C1-S2-C5-Cl6 -60°; S2-C5-C7-N8 -80°; C5-C7-N8-H15 69°; hydrogen bond N8-H···O3 2.28 Å | 2.82 |
| 4 | C1-S2-C5-Cl6 -55°; S2-C5-C7-N8 -175°; C5-C7-N8-H15 61° | 2.96 |
| 5 | C1-S2-C5-Cl6 -57°; S2-C5-C7-N8 -73°; C5-C7-N8-H15 56° | 3.11 |

CS(=O)(=O)[C@H](Cl)Cc1ccco1

| conformer | shape | ΔE (kJ/mol) |
| --- | --- | --- |
| 1 | C1-S2-C5-Cl6 -54°; S2-C5-C7-C8 -174°; C5-C7-C8-C9 -117° | 0.00 |
| 2 | C1-S2-C5-Cl6 48°; S2-C5-C7-C8 59°; C5-C7-C8-C9 -103° | 4.70 |
| 3 | C1-S2-C5-Cl6 59°; S2-C5-C7-C8 -169°; C5-C7-C8-C9 -115° | 4.92 |
| 4 | C1-S2-C5-Cl6 -53°; S2-C5-C7-C8 -168°; C5-C7-C8-C9 96° | 5.32 |
| 5 | C1-S2-C5-Cl6 -47°; S2-C5-C7-C8 -66°; C5-C7-C8-C9 121° | 6.19 |

CS(=O)(=O)C[C@H](Cl)[C@H]1CO1

| conformer | shape | ΔE (kJ/mol) |
| --- | --- | --- |
| 1 | C1-S2-C5-C6 81°; S2-C5-C6-Cl7 -78°; C5-C6-C8-C9 -140° | 0.00 |
| 2 | C1-S2-C5-C6 -79°; S2-C5-C6-Cl7 -158°; C5-C6-C8-C9 -154° | 3.03 |
| 3 | C1-S2-C5-C6 81°; S2-C5-C6-Cl7 -80°; C5-C6-C8-C9 -42° | 5.38 |
| 4 | C1-S2-C5-C6 -85°; S2-C5-C6-Cl7 60°; C5-C6-C8-C9 -140° | 6.31 |
| 5 | C1-S2-C5-C6 51°; S2-C5-C6-Cl7 172°; C5-C6-C8-C9 -163° | 6.82 |